Calculated positions (Å) and forces (kcal/mol/Å, ±0.2), a distorted molecule. Atoms in the order of the SMILES, hydrogens last

C=C[C@H]1CC[C@H](O)C1=O

Energy above the relaxed shape: 191.5 kcal/mol

atom  x (Å)   y (Å)   z (Å)   Fx (kcal/mol/Å)  Fy (kcal/mol/Å)  Fz (kcal/mol/Å)
C1    -0.447  -1.170  -2.484  170.9            42.4             115.2
C2    0.641   -0.821  -1.661  -71.2            -77.4            -72.7
C3    0.546   0.222   -0.653  -1.0             -25.2            -66.8
C4    -0.786  0.754   -0.392  -35.8            44.2             2.1
C5    -0.656  1.090   1.053   -317.2           544.2            -176.3
C6    -0.179  0.208   1.622   302.2            -566.6           313.6
O7    0.422   0.166   2.985   6.0              28.3             -1.0
C8    1.032   -0.192  0.587   101.1            -183.5           136.5
O9    2.017   -1.162  0.889   -126.1           144.3            -40.3
H10   -1.316  -0.789  -2.520  -137.1           92.2             16.4
H11   -0.493  -1.826  -3.191  29.0             -106.5           -86.7
H12   1.416   -1.586  -1.610  9.3              18.2             -3.6
H13   1.101   1.021   -0.995  36.9             46.0             -17.0
H14   -1.628  0.101   -0.318  -5.6             -24.3            -25.7
H15   -1.009  1.617   -1.028  -5.1             -6.1             6.7
H16   -1.747  1.552   1.450   47.3             -36.8            -19.1
H17   -0.156  2.067   1.292   11.5             -13.8            -16.7
H18   -0.819  -0.903  1.806   28.8             64.8             -34.6
H19   1.334   -0.256  3.070   -44.0            15.6             -30.0